Dissociation curves (computed, isolated molecules, molecules kept rigid in the shapes that they have in contact, zero with the same shapes far apart, machine-learned potential, ±0.1 kcal/mol)

O=CC(Cl)Cl and c1ccsc1, Cl···S:

| distance (Å) | energy (kcal/mol) |
| --- | --- |
| 3.64 | -2.5 |
| 3.84 | -4.4 |
| 4.04 | -4.9 |
| 4.24 | -4.7 |
| 4.44 | -4.1 |
| 4.74 | -3.2 |
| 5.04 | -2.4 |
| 5.54 | -1.5 |
| 6.04 | -0.9 |
| 7.04 | -0.4 |
| 8.04 | -0.2 |
| 10.04 | -0.1 |

C=CC=S and CCO, S···H:

| distance (Å) | energy (kcal/mol) |
| --- | --- |
| 2.08 | -3.2 |
| 2.28 | -5.3 |
| 2.48 | -5.8 |
| 2.68 | -5.5 |
| 2.88 | -4.9 |
| 3.18 | -3.8 |
| 3.48 | -2.9 |
| 3.98 | -1.7 |
| 4.48 | -1.1 |
| 5.48 | -0.4 |
| 6.48 | -0.2 |
| 8.48 | -0.1 |